Proton affinities (calculated, isolated molecules, 298.15 K, machine-learned potential, ±0.02 eV)

C=CC1CCC(=O)C(C2CC2)C1:

ion formed,atom,proton affinity (eV)
C=CC1CCC(=[OH+])C(C2CC2)C1,O,9.021

O=S(=O)(O)OCCCO:

ion formed,atom,proton affinity (eV)
O=S(=O)(O)OCCC[OH2+],O,8.569

O=C(NC(S)C(F)(F)F)c1ccccc1:

ion formed,atom,proton affinity (eV)
[OH+]=C(NC(S)C(F)(F)F)c1ccccc1,O,9.046